# Geometry (calculated, isolated molecules, Å, at the energy minimum)

## FC(F)(F)O/C=C/C=N\c1ccccc1, C10H8F3NO

23
FC(F)(F)O/C=C/C=N\c1ccccc1 C10H8F3NO
O 0.9355 2.1294 -2.2363
F 1.0751 3.9179 -3.4314
H 2.2125 0.4887 -2.4620
C 1.6260 2.7433 -3.2240
N 0.8738 -1.8536 0.4252
C 0.8044 0.2182 -0.8833
H -3.3183 -0.4870 3.3341
H -3.6211 -1.1709 0.9733
H 2.1574 -1.4693 -1.0775
F 2.9071 2.9154 -2.9017
C -2.6310 -1.1366 1.4057
H -1.0426 -0.4299 4.3097
C -1.1831 -0.7237 3.2789
C -2.4621 -0.7531 2.7314
C -0.0807 -1.0803 2.5127
H -1.6569 -1.7880 -0.4019
F 1.5984 2.0451 -4.3587
C -1.5312 -1.4799 0.6272
C 1.3859 0.8779 -1.8837
H -0.0191 0.6593 -0.3403
C 1.3061 -1.0987 -0.5101
H 0.9143 -1.0779 2.9349
C -0.2503 -1.4462 1.1780

Rotational constants (GHz): 1.425, 0.213, 0.203

## FC(F)(F)O/C=C\C=N/c1ccccc1, C10H8F3NO

23
FC(F)(F)O/C=C\C=N/c1ccccc1 C10H8F3NO
N -0.8923 0.2784 -1.5381
H 0.7040 -0.1047 0.6755
C -0.9915 3.5884 0.0923
C -1.1133 1.2715 -0.5601
H -0.2686 2.8106 -1.7825
C -1.6304 3.2935 1.2932
F 2.2647 -4.8693 -1.4711
F 3.5934 -3.6410 -0.3018
H -2.0762 -0.0415 0.8339
H 2.1079 -2.0623 0.9968
C -1.7648 0.9757 0.6379
C -0.7462 2.5879 -0.8390
C -2.0227 1.9862 1.5574
C 1.4881 -1.9332 0.1225
H -2.5310 1.7488 2.4814
C 2.3244 -4.0036 -0.4835
F 1.9225 -4.5984 0.6386
H -1.8283 4.0763 2.0110
C 0.7096 -0.8706 -0.0849
O 1.5388 -2.9528 -0.8070
H -0.6907 4.6036 -0.1252
H 0.0025 -1.4493 -2.0599
C -0.0998 -0.6943 -1.2874

Rotational constants (GHz): 1.864, 0.203, 0.197